Distorted molecules: calculated positions (bohr) and forces (hartree/bohr, ±0.00018); atoms in the order of the SMILES, hydrogens last

**COCc1cc(CF)on1**

Energy above the relaxed shape: 0.0110 hartree

atom x y z Fx Fy Fz
C1 3.516 -2.156 3.231 0.0151 0.0106 -0.0060
O2 1.384 -0.990 4.348 0.0020 0.0180 -0.0117
C3 1.008 1.500 3.296 0.0138 0.0126 0.0542
C4 0.109 1.425 0.694 -0.0118 -0.0076 -0.0086
C5 -2.007 0.046 -0.310 0.0199 0.0077 0.0335
C6 -1.986 0.627 -2.714 0.0090 0.0076 -0.0653
C7 -3.536 -0.196 -4.943 -0.0246 0.0069 0.0143
F8 -2.358 -2.032 -6.329 0.0081 -0.0032 -0.0037
O9 0.000 2.193 -3.305 -0.0126 -0.0051 0.0151
N10 1.284 2.673 -1.048 0.0060 0.0053 -0.0140
H11 5.320 -1.061 3.571 -0.0190 -0.0079 -0.0010
H12 3.692 -3.985 4.119 0.0006 -0.0045 -0.0016
H13 3.294 -2.333 1.156 0.0005 -0.0023 0.0097
H14 2.831 2.648 3.460 -0.0230 -0.0148 -0.0059
H15 -0.406 2.427 4.621 0.0149 -0.0115 -0.0192
H16 -3.155 -1.227 0.675 -0.0153 -0.0118 0.0101
H17 -3.942 1.442 -6.190 0.0022 -0.0114 0.0078
H18 -5.334 -1.049 -4.209 0.0143 0.0113 -0.0077

**Cc1ccc(C/C=C/C2CC2)cc1**

Energy above the relaxed shape: 0.0422 hartree

atom x y z Fx Fy Fz
C1 -3.267 -0.004 8.176 0.0626 0.0046 0.0401
C2 -1.526 -0.389 5.951 -0.0063 -0.0071 0.0078
C3 0.830 0.721 5.940 0.0240 0.0102 -0.0261
C4 2.479 0.457 3.834 -0.0574 -0.0422 -0.0019
C5 1.703 -1.163 1.884 0.0001 -0.0104 -0.0087
C6 3.476 -1.591 -0.382 -0.0312 0.0142 -0.0086
C7 2.557 -0.047 -2.601 -0.0265 0.0572 -0.0389
C8 1.594 -0.907 -4.849 0.0208 -0.0442 0.0254
C9 0.507 0.416 -7.024 0.0279 0.0478 0.0033
C10 -2.188 1.128 -7.123 -0.0260 -0.0045 -0.0018
C11 -0.255 3.228 -6.598 -0.0113 -0.0114 -0.0440
C12 -0.702 -2.406 1.937 0.0217 0.0190 -0.0071
C13 -2.294 -1.973 3.925 0.0076 0.0162 0.0243
H14 -5.092 -0.036 7.658 -0.0674 -0.0051 -0.0216
H15 -3.005 1.861 9.117 0.0044 -0.0123 -0.0081
H16 -3.017 -1.460 9.707 0.0004 0.0114 -0.0164
H17 1.505 1.957 7.403 -0.0062 0.0013 0.0095
H18 4.249 1.280 3.646 0.0290 0.0180 0.0050
H19 5.328 -0.944 0.176 0.0092 -0.0067 -0.0020
H20 3.368 -3.533 -1.079 0.0094 -0.0015 0.0099
H21 2.384 2.217 -2.487 0.0098 -0.0540 0.0080
H22 1.685 -3.003 -5.239 0.0001 0.0184 0.0110
H23 1.550 0.261 -8.825 -0.0101 -0.0088 0.0112
H24 -3.373 0.474 -5.489 0.0125 0.0080 -0.0206
H25 -3.097 0.973 -9.050 0.0085 0.0075 0.0285
H26 0.048 4.506 -8.248 0.0000 -0.0126 0.0184
H27 -0.133 4.148 -4.804 -0.0024 -0.0034 0.0079
H28 -1.343 -3.469 0.311 0.0041 -0.0035 0.0009
H29 -4.138 -2.786 4.093 -0.0074 -0.0058 -0.0053

**O=C(OCO)OCc1ccc(Cl)cc1**

Energy above the relaxed shape: 0.0174 hartree

atom x y z Fx Fy Fz
O1 -2.482 1.027 -2.674 -0.0028 0.0019 -0.0094
C2 -2.556 -1.234 -2.266 0.0058 0.0494 0.0134
O3 -2.518 -2.978 -3.977 -0.0017 -0.0249 -0.0298
C4 -2.379 -2.073 -6.591 -0.0234 0.0258 0.0076
O5 -4.651 -0.737 -7.326 0.0373 -0.0317 0.0086
O6 -2.628 -2.157 0.025 -0.0052 -0.0309 0.0118
C7 -2.580 -0.432 2.147 0.0333 0.0211 -0.0422
C8 0.143 0.315 2.678 -0.0274 0.0130 -0.0059
C9 1.723 -1.217 4.043 -0.0334 -0.0379 -0.0012
C10 4.150 -0.616 4.531 0.0464 0.0043 0.0168
C11 5.107 1.701 3.739 -0.0398 0.0128 -0.0259
Cl12 8.104 2.567 4.390 0.0176 0.0042 0.0043
C13 3.514 3.354 2.291 0.0121 -0.0336 0.0291
C14 1.035 2.612 1.830 -0.0008 0.0292 -0.0171
H15 -0.729 -0.826 -6.745 -0.0057 -0.0046 0.0020
H16 -2.173 -3.752 -7.710 -0.0038 -0.0043 -0.0022
H17 -4.455 0.815 -6.436 -0.0040 0.0129 0.0049
H18 -3.762 1.163 1.654 0.0009 0.0050 0.0027
H19 -3.333 -1.445 3.622 -0.0182 -0.0244 0.0326
H20 0.958 -3.057 4.604 0.0061 0.0066 0.0022
H21 5.396 -1.897 5.590 -0.0079 0.0067 -0.0056
H22 4.237 5.139 1.756 0.0042 0.0139 -0.0076
H23 -0.201 3.913 0.728 0.0102 -0.0146 0.0107

**CC[N+](=O)[O-]**

Energy above the relaxed shape: 0.1713 hartree

atom x y z Fx Fy Fz
C1 -1.663 -0.931 -1.278 0.0019 0.0932 0.1118
C2 -0.515 1.011 1.103 0.1489 -0.0147 -0.3475
N3 2.488 0.433 0.633 0.0564 0.0018 0.0502
O4 3.571 -1.559 2.129 -0.0527 0.0905 -0.0757
O5 3.804 2.040 -0.697 -0.0556 -0.0718 0.0500
H6 -3.562 -0.851 -1.110 -0.0636 0.0060 0.0007
H7 -1.074 -0.546 -2.969 0.0360 0.0366 -0.0952
H8 -1.135 -2.634 -0.866 0.0345 -0.1005 0.0308
H9 -0.792 2.775 0.617 -0.0106 0.0895 -0.0156
H10 -1.025 0.345 2.463 -0.0951 -0.1305 0.2906